**Electron affinities of radicals, computed (isolated molecules, 298.15 K, ±0.02 eV)**

radical: anion | electron affinity (eV)
[CH2]S(=O)CSSC[SiH3]: [CH2-]S(=O)CSSC[SiH3] | 2.174
CCCOC(=O)[C](O)C=O: CCCOC(=O)[C-](O)C=O | 2.302
CS(=O)[CH]SSC[SiH3]: CS(=O)[CH-]SSC[SiH3] | 2.650
CCCOC(=O)C([O])C=O: CCCOC(=O)C([O-])C=O | 2.855
O=C([N]CCl)c1cccc(Cl)c1: O=C([N-]CCl)c1cccc(Cl)c1 | 3.668